## Isomers of C8H8F3NO2 (computed, gas phase, 298.15 K, ±3 kJ/mol)

isomer                         relative enthalpy (kJ/mol)
O=C(CC(F)(F)F)NCc1ccco1        0
OC[C@@H](O)c1ccc(C(F)(F)F)nc1  15
COCc1cccnc1OC(F)(F)F           41
N=C(CC(F)(F)F)OCc1ccco1        71
C=C(CO/C=C\CC#N)OC(F)(F)F      171